## Tautomers, calculated (gas phase, 298.15 K, from a machine-learned potential, ±0.02 eV)

tautomer A: tautomer B; ΔH (A to B) (eV); ΔG (A to B) (eV)
CC(C)(C)CC(O)=NCS(C)(=O)=O: CC(C)(C)CC(=O)NCS(C)(=O)=O; -0.524; -0.556
CC(C)(C)C=C(O)NCS(C)(=O)=O: CC(C)(C)CC(=O)NCS(C)(=O)=O; -1.189; -1.191
ONCOc1nn[nH]n1: ONCOc1nnn[nH]1; -0.024; -0.030